Calculated vibrations of C=C[C@H](S)N/C=C\COC, C7H13NOS (isolated molecules, harmonic):

Harmonic vibrations (cm^-1): 20, 36, 63, 95, 108, 128, 204, 226, 229, 246, 323, 353, 375, 418, 479, 542, 617, 703, 743, 758, 810, 851, 933, 951, 962, 1003, 1020, 1030, 1040, 1068, 1146, 1175, 1186, 1190, 1237, 1247, 1272, 1299, 1325, 1358, 1413, 1446, 1450, 1482, 1499, 1509, 1513, 1527, 1692, 1727, 2693, 2955, 2993, 3000, 3058, 3064, 3144, 3156, 3158, 3171, 3194, 3251, 3542
Zero-point energy: 505 kJ/mol
Entropy at 298.15 K (vibrations below 60 cm^-1 counted as 60): 465.1 J/(mol K)
Rotational constants (GHz): 1.461, 0.625, 0.580